Effects of one substituent (calculated, isolated molecules, 298.15 K, ±2 kJ/mol)

Bond dissociation enthalpy

substituent: molecule, product, bond dissociation enthalpy (kJ/mol)
vinyl: C=CCNC(=O)COS(=O)(=O)O, [CH2]C=C + [NH]C(=O)COS(=O)(=O)O, 357.2
phenyl: O=C(COS(=O)(=O)O)NCc1ccccc1, [NH]C(=O)COS(=O)(=O)O + [CH2]c1ccccc1, 369.9
methylthio: CSCNC(=O)COS(=O)(=O)O, [CH2]SC + [NH]C(=O)COS(=O)(=O)O, 392.3
methoxycarbonyl: COC(=O)CNC(=O)COS(=O)(=O)O, [CH2]C(=O)OC + [NH]C(=O)COS(=O)(=O)O, 407.4
H: CNC(=O)COS(=O)(=O)O, [CH3] + [NH]C(=O)COS(=O)(=O)O, 415.4
benzyl: O=C(COS(=O)(=O)O)NCCc1ccccc1, [NH]C(=O)COS(=O)(=O)O + [CH2]Cc1ccccc1, 425.4
isopropyl: CC(C)CNC(=O)COS(=O)(=O)O, [CH2]C(C)C + [NH]C(=O)COS(=O)(=O)O, 425.6
acetoxy: CC(=O)OCNC(=O)COS(=O)(=O)O, [CH2]OC(C)=O + [NH]C(=O)COS(=O)(=O)O, 430.3

aminomethyl: CC(=O)NCCCCCN, CC(=O)NC[CH]CCCN + [H], 404.8
hydroxymethyl: CC(=O)NCCCCCO, CC(=O)NC[CH]CCCO + [H], 406.6
methylsulfonyl: CC(=O)NCCCCS(C)(=O)=O, CC(=O)NC[CH]CCS(C)(=O)=O + [H], 409.3
acetyl: CC(=O)CCCCNC(C)=O, CC(=O)CC[CH]CNC(C)=O + [H], 409.9
isopropyl: CC(=O)NCCCCC(C)C, CC(=O)NC[CH]CCC(C)C + [H], 411.0
carbamoyl: CC(=O)NCCCCC(N)=O, CC(=O)NC[CH]CCC(N)=O + [H], 412.4
vinyl: C=CCCCCNC(C)=O, C=CCC[CH]CNC(C)=O + [H], 412.4
methoxy: COCCCCNC(C)=O, COCC[CH]CNC(C)=O + [H], 413.6
dimethylamino: CC(=O)NCCCCN(C)C, CC(=O)NC[CH]CCN(C)C + [H], 415.1
formyl: CC(=O)NCCCCC=O, CC(=O)NC[CH]CCC=O + [H], 415.3
acetoxy: CC(=O)NCCCCOC(C)=O, CC(=O)NC[CH]CCOC(C)=O + [H], 415.4
nitrosooxy: CC(=O)NCCCCON=O, CC(=O)NC[CH]CCON=O + [H], 416.2

Deprotonation enthalpy

substituent: molecule, product, deprotonation enthalpy (kJ/mol)
acetamido: COC(=O)CNC(=O)NCNC(C)=O, COC(=O)[CH-]NC(=O)NCNC(C)=O, 1451.4
cyano: COC(=O)CNC(=O)NCC#N, COC(=O)[CH-]NC(=O)NCC#N, 1456.6
nitro: COC(=O)CNC(=O)NC[N+](=O)[O-], COC(=O)[CH-]NC(=O)NC[N+](=O)[O-], 1463.2
bromo: COC(=O)CNC(=O)NCBr, COC(=O)[CH-]NC(=O)NCBr, 1463.5
carbamoyl: COC(=O)CNC(=O)NCC(N)=O, COC(=O)[CH-]NC(=O)NCC(N)=O, 1467.6
methylthio: COC(=O)CNC(=O)NCSC, COC(=O)[CH-]NC(=O)NCSC, 1472.1
benzyl: COC(=O)CNC(=O)NCCc1ccccc1, COC(=O)[CH-]NC(=O)NCCc1ccccc1, 1474.0
tert-butyl: COC(=O)CNC(=O)NCC(C)(C)C, COC(=O)[CH-]NC(=O)NCC(C)(C)C, 1482.5
ethyl: CCCNC(=O)NCC(=O)OC, CCCNC(=O)N[CH-]C(=O)OC, 1491.0
H: CNC(=O)NCC(=O)OC, CNC(=O)N[CH-]C(=O)OC, 1491.6
acetoxy: COC(=O)CNC(=O)NCOC(C)=O, COC(=O)[CH-]NC(=O)NCOC(C)=O, 1509.4
methyl: CCNC(=O)NCC(=O)OC, CCNC(=O)N[CH-]C(=O)OC, 1523.5